Proton affinities (computed, gas phase, 298.15 K, ±2 kJ/mol)

**O=Cc1[nH]nnc1CCO**

{"ion_formed": "O=Cc1[nH]n[nH+]c1CCO", "atom": "N", "proton_affinity_kj_per_mol": 912.5}
{"ion_formed": "O=Cc1[nH][nH+]nc1CCO", "atom": "N", "proton_affinity_kj_per_mol": 849.3}
{"ion_formed": "OCCc1nn[nH]c1C=[OH+]", "atom": "O", "proton_affinity_kj_per_mol": 848.7}

**COC(O)C[Si](C)(C)C**

{"ion_formed": "C[OH+]C(O)C[Si](C)(C)C", "atom": "O", "proton_affinity_kj_per_mol": 839.3}

**COC(=O)CC(=O)CC(O)Oc1ccccc1**

{"ion_formed": "COC(=O)CC(=[OH+])CC(O)Oc1ccccc1", "atom": "O", "proton_affinity_kj_per_mol": 888.5}
{"ion_formed": "COC(=O)CC(=O)CC(O)[OH+]c1ccccc1", "atom": "O", "proton_affinity_kj_per_mol": 879.7}
{"ion_formed": "COC(=[OH+])CC(=O)CC(O)Oc1ccccc1", "atom": "O", "proton_affinity_kj_per_mol": 877.9}